Computed conformers (gas phase, atoms numbered as in the SMILES, hydrogens last, ±0.1 kcal/mol)

**C1CC[C@]23CCCC[C@H]2OCCC[C@H]3C1**

conformer,shape,ΔE (kcal/mol)
1,C5 on C4 axial; C9 on C4 equatorial; C13 on C14 equatorial; C3 on C4 axial; C14 on C4 equatorial; O10 on C9 axial,0.00
2,differs in other angles,4.34
3,differs in other angles,5.12
4,differs in other angles,6.55

**C1CC[C@]23CCCC[C@H]2SCC[C@H]3C1**

conformer,shape,ΔE (kcal/mol)
1,differs in other angles,0.00
2,differs in other angles,2.29
3,differs in other angles,4.89

**C1CC[C@]23CCCC[C@H]2SCC[C@@H]3C1**

conformer,shape,ΔE (kcal/mol)
1,C5 on C4 axial; C9 on C4 equatorial; C12 on C13 axial; C3 on C4 equatorial; C13 on C4 axial; S10 on C9 equatorial; C3 on C4 axial; C5 on C4 equatorial; C8 on C9 axial; C14 on C13 equatorial,0.00
2,differs in other angles,3.72
3,differs in other angles,4.61